Calculated conformers (isolated molecules, atoms numbered as in the SMILES, hydrogens last, machine-learned potential, ±0.4 kJ/mol)

C=C[C@H](CCO)O/C=C\CCl

conformer: shape, ΔE (kJ/mol)
1: C1-C2-C3-C4 -119°; C2-C3-C4-C5 -177°; C3-C4-C5-O6 81°; C4-C5-O6-H20 -62°; C2-C3-O7-C8 -71°, 0.0
2: C1-C2-C3-C4 -119°; C2-C3-C4-C5 179°; C3-C4-C5-O6 -62°; C4-C5-O6-H20 166°; C2-C3-O7-C8 -78°, 1.2
3: C1-C2-C3-C4 -117°; C2-C3-C4-C5 -180°; C3-C4-C5-O6 75°; C4-C5-O6-H20 -50°; C2-C3-O7-C8 -66°, 1.6
4: C1-C2-C3-C4 -8°; C2-C3-C4-C5 -175°; C3-C4-C5-O6 -58°; C4-C5-O6-H20 173°; C2-C3-O7-C8 -134°, 5.4
5: C1-C2-C3-C4 -11°; C2-C3-C4-C5 180°; C3-C4-C5-O6 -60°; C4-C5-O6-H20 177°; C2-C3-O7-C8 -87°, 9.0

COC(=O)c1ccc2cccnc2c1OC

1: C1-O2-C3-O4 -3°; O2-C3-C5-C6 148°; C13-C14-O15-C16 -76°, 0.0
2: C1-O2-C3-O4 0°; O2-C3-C5-C6 -34°; C13-C14-O15-C16 -79°, 0.6
3: C1-O2-C3-O4 1°; O2-C3-C5-C6 -157°; C13-C14-O15-C16 -72°, 5.3
4: C1-O2-C3-O4 2°; O2-C3-C5-C6 -148°; C13-C14-O15-C16 -52°, 5.9

COc1cnnc(F)c1

1: C1-O2-C3-C4 -180°, 0.0
2: C1-O2-C3-C4 0°, 4.0

CCN1CCNCC1

1: C1-C2-N3-C4 -170°; C2 on N3 equatorial, 0.0
2: C1-C2-N3-C4 67°; C2 on N3 equatorial, 1.7
3: C1-C2-N3-C4 64°; C2 on N3 equatorial, 5.0
4: C1-C2-N3-C4 -64°; C2 on N3 equatorial, 6.8
5: C1-C2-N3-C4 69°; C2 on N3 axial, 18.4

C=C(/C=C\CCO)c1ccc(C)cc1

1: C1-C2-C3-C4 147°; C3-C4-C5-C6 -94°; C4-C5-C6-O7 65°; C5-C6-O7-H23 -51°; C1-C2-C8-C9 -49°, 0.0
2: C1-C2-C3-C4 -141°; C3-C4-C5-C6 -131°; C4-C5-C6-O7 63°; C5-C6-O7-H23 52°; C1-C2-C8-C9 -133°, 0.5
3: C1-C2-C3-C4 -61°; C3-C4-C5-C6 -114°; C4-C5-C6-O7 61°; C5-C6-O7-H23 54°; C1-C2-C8-C9 -32°, 1.6
4: C1-C2-C3-C4 151°; C3-C4-C5-C6 -135°; C4-C5-C6-O7 -65°; C5-C6-O7-H23 175°; C1-C2-C8-C9 135°, 3.6
5: C1-C2-C3-C4 -153°; C3-C4-C5-C6 140°; C4-C5-C6-O7 61°; C5-C6-O7-H23 66°; C1-C2-C8-C9 -132°, 4.1

C1CCCC(CN[C@]23NCC[C@H]2CSN3)CCC1

1: C4-C5-C6-N7 59°; C5-C6-N7-C8 -178°; C6-N7-C8-N9 57°, 0.0
2: C4-C5-C6-N7 170°; C5-C6-N7-C8 -103°; C6-N7-C8-N9 58°, 14.7
3: C4-C5-C6-N7 59°; C5-C6-N7-C8 -177°; C6-N7-C8-N9 61°, 16.0
4: C4-C5-C6-N7 -172°; C5-C6-N7-C8 174°; C6-N7-C8-N9 -179°, 22.0
5: C4-C5-C6-N7 62°; C5-C6-N7-C8 173°; C6-N7-C8-N9 -180°, 23.3